Calculated isomers of C7H9N3O4S (gas phase, 298.15 K, ±3 kJ/mol):

isomer: ΔH relative to the lowest isomer listed (kJ/mol)
- COC(=O)c1cncc(N)c1S(N)(=O)=O: 0
- Nc1cccc(S(=O)(=O)NC[N+](=O)[O-])c1: 261